## Computed bond lengths and angles of CC(=O)OCC(=O)Cc1ccccc1 (gas phase, atoms numbered as in the SMILES, hydrogens last)

bond: length (Å)
C1-C2: 1.496
C2=O3: 1.203
C2-O4: 1.353
O4-C5: 1.415
C5-C6: 1.521
C6=O7: 1.207
C6-C8: 1.515
C8-C9: 1.510
C9:C10: 1.393
C10:C11: 1.391
C11:C12: 1.390
C12:C13: 1.392
C13:C14: 1.389
C14:C9: 1.396

angle: value (degrees)
C1-C2-O3: 126.1
C1-C2-O4: 110.9
O3-C2-O4: 123.0
C2-O4-C5: 114.0
O4-C5-C6: 111.4
C5-C6-O7: 121.4
C5-C6-C8: 115.9
O7-C6-C8: 122.7
C6-C8-C9: 112.7
C8-C9-C10: 120.9
C8-C9-C14: 120.1
C10-C9-C14: 119.0
C9-C10-C11: 120.6
C10-C11-C12: 120.0